Bond dissociation enthalpies of O=C(OCCc1ccccc1)c1cccc(S)c1 (calculated, gas phase, 298.15 K, from a machine-learned potential, ±3 kJ/mol)

bond  radicals formed                                         bond dissociation enthalpy (kJ/mol)
C-O   O=[C]c1cccc(S)c1 + [O]CCc1ccccc1                        423.6
C-O   [O]C(=O)c1cccc(S)c1 + [CH2]Cc1ccccc1                    381.5
C-C   [CH2]OC(=O)c1cccc(S)c1 + benzyl radical, [CH2]c1ccccc1  327.4
C-C   [CH2]COC(=O)c1cccc(S)c1 + phenyl radical, [c]1ccccc1    436.5
C-C   O=[C]OCCc1ccccc1 + Sc1c[c]ccc1                          451.4
C-S   O=C(OCCc1ccccc1)c1c[c]ccc1 + sulfanyl radical, [SH]     368.3
C-H   O=C(O[CH]Cc1ccccc1)c1cccc(S)c1 + hydrogen atom, [H]     412.8
C-H   O=C(OC[CH]c1ccccc1)c1cccc(S)c1 + hydrogen atom, [H]     375.1
C-H   O=C(OCCc1[c]cccc1)c1cccc(S)c1 + hydrogen atom, [H]      472.4
C-H   O=C(OCCc1c[c]ccc1)c1cccc(S)c1 + hydrogen atom, [H]      471.0
C-H   O=C(OCCc1cc[c]cc1)c1cccc(S)c1 + hydrogen atom, [H]      472.4
C-H   O=C(OCCc1ccccc1)c1[c]ccc(S)c1 + hydrogen atom, [H]      479.9
C-H   O=C(OCCc1ccccc1)c1c[c]cc(S)c1 + hydrogen atom, [H]      472.8
C-H   O=C(OCCc1ccccc1)c1cc[c]c(S)c1 + hydrogen atom, [H]      474.0
S-H   O=C(OCCc1ccccc1)c1cccc([S])c1 + hydrogen atom, [H]      339.5
C-H   O=C(OCCc1ccccc1)c1[c]c(S)ccc1 + hydrogen atom, [H]      477.6